# Computed conformers (isolated molecules, atoms numbered as in the SMILES, hydrogens last, machine-learned potential, ±0.1 kcal/mol)

## C=C[C@H](OC/C=C/CF)C(=C)C

{"conformer": "1", "shape": "C1-C2-C3-O4 3°; C2-C3-O4-C5 173°; C3-O4-C5-C6 -69°; O4-C5-C6-C7 123°; C6-C7-C8-F9 -122°", "energy_above_the_lowest_kcal_per_mol": 0.00}
{"conformer": "2", "shape": "C1-C2-C3-O4 4°; C2-C3-O4-C5 171°; C3-O4-C5-C6 -177°; O4-C5-C6-C7 -128°; C6-C7-C8-F9 -124°", "energy_above_the_lowest_kcal_per_mol": 0.36}
{"conformer": "3", "shape": "C1-C2-C3-O4 -120°; C2-C3-O4-C5 81°; C3-O4-C5-C6 82°; O4-C5-C6-C7 6°; C6-C7-C8-F9 0°", "energy_above_the_lowest_kcal_per_mol": 0.43}
{"conformer": "4", "shape": "C1-C2-C3-O4 -126°; C2-C3-O4-C5 156°; C3-O4-C5-C6 -81°; O4-C5-C6-C7 -5°; C6-C7-C8-F9 -120°", "energy_above_the_lowest_kcal_per_mol": 0.64}
{"conformer": "5", "shape": "C1-C2-C3-O4 -131°; C2-C3-O4-C5 161°; C3-O4-C5-C6 173°; O4-C5-C6-C7 -2°; C6-C7-C8-F9 0°", "energy_above_the_lowest_kcal_per_mol": 0.82}

## C=C[C@H](OC/C=C\CF)C(=C)C

{"conformer": "1", "shape": "C1-C2-C3-O4 2°; C2-C3-O4-C5 170°; C3-O4-C5-C6 -73°; O4-C5-C6-C7 119°; C6-C7-C8-F9 -125°", "energy_above_the_lowest_kcal_per_mol": 0.00}
{"conformer": "2", "shape": "C1-C2-C3-O4 -124°; C2-C3-O4-C5 70°; C3-O4-C5-C6 72°; O4-C5-C6-C7 -119°; C6-C7-C8-F9 122°", "energy_above_the_lowest_kcal_per_mol": 0.63}
{"conformer": "3", "shape": "C1-C2-C3-O4 -131°; C2-C3-O4-C5 165°; C3-O4-C5-C6 -70°; O4-C5-C6-C7 111°; C6-C7-C8-F9 -120°", "energy_above_the_lowest_kcal_per_mol": 1.15}
{"conformer": "4", "shape": "C1-C2-C3-O4 3°; C2-C3-O4-C5 170°; C3-O4-C5-C6 175°; O4-C5-C6-C7 100°; C6-C7-C8-F9 122°", "energy_above_the_lowest_kcal_per_mol": 1.86}

## NCc1ccccc1S

{"conformer": "1", "shape": "H10-N1-C2-C3 178°; N1-C2-C3-C4 -113°; C7-C8-S9-H18 147°", "energy_above_the_lowest_kcal_per_mol": 0.00}
{"conformer": "2", "shape": "H10-N1-C2-C3 62°; N1-C2-C3-C4 103°; C7-C8-S9-H18 -5°", "energy_above_the_lowest_kcal_per_mol": 1.53}
{"conformer": "3", "shape": "H10-N1-C2-C3 172°; N1-C2-C3-C4 -9°; C7-C8-S9-H18 -2°", "energy_above_the_lowest_kcal_per_mol": 2.06}
{"conformer": "4", "shape": "H10-N1-C2-C3 -60°; N1-C2-C3-C4 -94°; C7-C8-S9-H18 6°", "energy_above_the_lowest_kcal_per_mol": 2.61}
{"conformer": "5", "shape": "H10-N1-C2-C3 -55°; N1-C2-C3-C4 -94°; C7-C8-S9-H18 148°", "energy_above_the_lowest_kcal_per_mol": 3.08}

18
NCc1ccccc1S conformer 1, 0.00 kcal/mol
N 1.668 -1.836 -0.502
C 0.211 -1.674 -0.578
C -0.202 -0.325 -0.063
C -0.951 -0.231 1.108
C -1.378 0.996 1.603
C -1.044 2.159 0.921
C -0.280 2.089 -0.237
C 0.144 0.858 -0.736
S 1.055 0.857 -2.249
H 1.938 -2.759 -0.816
H 1.976 -1.743 0.457
H -0.072 -1.758 -1.629
H -0.337 -2.441 -0.024
H -1.215 -1.142 1.630
H -1.964 1.042 2.508
H -1.365 3.121 1.293
H 0.002 2.994 -0.758
H 1.814 -0.206 -1.929

18
NCc1ccccc1S conformer 2, 1.53 kcal/mol
N 0.269 2.549 1.010
C 1.156 1.457 0.609
C 0.475 0.274 -0.036
C 0.526 0.103 -1.418
C -0.126 -0.950 -2.047
C -0.846 -1.860 -1.283
C -0.907 -1.714 0.098
C -0.251 -0.655 0.722
S -0.293 -0.446 2.478
H -0.385 2.223 1.711
H -0.286 2.843 0.217
H 1.893 1.858 -0.087
H 1.707 1.134 1.495
H 1.094 0.813 -2.006
H -0.069 -1.061 -3.120
H -1.357 -2.687 -1.754
H -1.461 -2.429 0.691
H -1.138 -1.452 2.720

18
NCc1ccccc1S conformer 3, 2.06 kcal/mol
N 0.127 -2.591 -1.013
C -0.606 -1.746 -0.078
C -0.044 -0.349 -0.006
C 1.153 -0.008 -0.630
C 1.660 1.285 -0.556
C 0.968 2.258 0.154
C -0.225 1.936 0.788
C -0.732 0.641 0.710
S -2.243 0.192 1.512
H -0.195 -3.545 -0.936
H -0.055 -2.296 -1.964
H -0.536 -2.201 0.913
H -1.677 -1.673 -0.307
H 1.690 -0.777 -1.164
H 2.591 1.528 -1.047
H 1.352 3.266 0.218
H -0.763 2.693 1.342
H -2.465 1.389 2.063

18
NCc1ccccc1S conformer 4, 2.61 kcal/mol
N 1.099 -0.160 -2.396
C 1.447 -0.637 -1.054
C 0.505 -0.059 -0.035
C 0.838 1.109 0.647
C -0.027 1.683 1.568
C -1.255 1.083 1.818
C -1.609 -0.081 1.151
C -0.736 -0.652 0.225
S -1.158 -2.136 -0.644
H 0.154 -0.447 -2.622
H 1.702 -0.596 -3.082
H 2.458 -0.297 -0.830
H 1.449 -1.730 -0.967
H 1.793 1.573 0.439
H 0.253 2.590 2.085
H -1.939 1.515 2.534
H -2.564 -0.548 1.351
H -2.411 -2.211 -0.186

## COc1ccc(C2C=CC=C2)cc1

{"conformer": "1", "shape": "C1-O2-C3-C4 1°; C5-C6-C7-C8 121°", "energy_above_the_lowest_kcal_per_mol": 0.00}
{"conformer": "2", "shape": "C1-O2-C3-C4 -180°; C5-C6-C7-C8 122°", "energy_above_the_lowest_kcal_per_mol": 0.18}